Isomers (calculated, isolated molecules, 298.15 K)

**C15H22N4S (±0.013 eV)**

{"isomer": "CN(c1cnccn1)[C@H]1CCC[C@]23CCS[C@H]2CN[C@H]13", "relative_enthalpy_ev": 0.000}
{"isomer": "CN(c1cnccn1)[C@H]1CCC[C@]23CCS[C@H]2CN[C@@H]13", "relative_enthalpy_ev": 0.382}
{"isomer": "CN(c1cnccn1)[C@H]1CCC[C@@]23CCS[C@H]2CN[C@@H]13", "relative_enthalpy_ev": 0.416}
{"isomer": "CN(c1cnccn1)[C@H]1CCC[C@]23CCS[C@@H]2CN[C@@H]13", "relative_enthalpy_ev": 1.609}

**C13H15N7OS (±0.04 eV)**

{"isomer": "CC(C)n1nnc(Oc2cccc(Nc3ccsn3)c2N)n1", "relative_enthalpy_ev": 0.000}
{"isomer": "CN(C)C[C@H](C(=O)c1[nH]cc2ncnc(S)c12)c1cnn[nH]1", "relative_enthalpy_ev": 0.107}
{"isomer": "c1snnc1COc1cc(/N=N/[C@H]2C[C@H]3CCC[C@H]32)nnn1", "relative_enthalpy_ev": 3.603}

**C4H6O2S (±0.007 eV)**

{"isomer": "O=C(O)C/C=C\\S", "relative_enthalpy_ev": 0.000}
{"isomer": "O=C(O)C/C=C/S", "relative_enthalpy_ev": 0.025}

**C9H10BrNO3S (±0.03 eV)**

{"isomer": "CC(=O)c1cccc(S(=O)(=O)NCBr)c1", "relative_enthalpy_ev": 0.000}
{"isomer": "CC(=O)CNS(=O)(=O)c1cccc(Br)c1", "relative_enthalpy_ev": 0.146}

**C11H12N2O (±0.01 eV)**

{"isomer": "NC(=O)/C=C(/c1ccncc1)C1CC1", "relative_enthalpy_ev": 0.000}
{"isomer": "NC(=O)/C=C(\\c1ccncc1)C1CC1", "relative_enthalpy_ev": 0.046}

**C10H15F3N4O2 (±0.04 eV)**

{"isomer": "CN(C)c1ccc(N(N)CO)c(N)c1OC(F)(F)F", "relative_enthalpy_ev": 0.000}
{"isomer": "CN(Cc1cnn[nH]1)[C@H]1COC[C@@H](OC(F)(F)F)C1", "relative_enthalpy_ev": 0.258}

**C8H15NOS (±0.009 eV)**

{"isomer": "CS/C=C/N(C)CCC(C)=O", "relative_enthalpy_ev": 0.000}
{"isomer": "CS/C=C\\N(C)CCC(C)=O", "relative_enthalpy_ev": 0.119}

**C5H8N2OS (±0.018 eV)**

{"isomer": "CC(=O)NC[C@H](S)C#N", "relative_enthalpy_ev": 0.000}
{"isomer": "N#CN1CCO[C@H](S)C1", "relative_enthalpy_ev": 1.298}
{"isomer": "N#C[C@H]1CN(S)CCO1", "relative_enthalpy_ev": 1.540}
{"isomer": "CSc1cc(CN)on1", "relative_enthalpy_ev": 1.708}
{"isomer": "O/N=C/[C@H]1CS[C@@H]2N[C@H]12", "relative_enthalpy_ev": 2.857}